Relaxed molecules: calculated positions (Å); atoms in the order of the SMILES, hydrogens last

C=CC[C@H]1CC[C@@H](C(N)=O)CC1

Bonds of each atom but hydrogen, with their lengths:
C1: C2 1.333, H13 1.082, H14 1.080
C2: C1 1.333, C3 1.496, H15 1.086
C3: C2 1.496, C4 1.530, H16 1.093, H17 1.095
C4: C3 1.530, C5 1.526, C12 1.525, H18 1.099
C5: C4 1.526, C6 1.525, H19 1.091, H20 1.096
C6: C5 1.525, C7 1.534, H21 1.091, H22 1.093
C7: C6 1.534, C8 1.525, C11 1.528, H23 1.095
C8: C7 1.525, N9 1.365, O10 1.216
N9: C8 1.365, H24 1.001, H25 1.004
O10: C8 1.216
C11: C7 1.528, C12 1.526, H26 1.089, H27 1.093
C12: C4 1.525, C11 1.526, H28 1.092, H29 1.092

Angles: C1–C2–C3 125°, C2–C3–C4 113°, C3–C4–C5 112°, C3–C4–C12 111°, C5–C4–C12 110°, C4–C5–C6 111°, C5–C6–C7 111°, C6–C7–C8 113°, C6–C7–C11 110°, C8–C7–C11 111°, C7–C8–N9 115°, C7–C8–O10 123°, N9–C8–O10 121°, C7–C11–C12 112°, C4–C12–C11 112°

atom x y z
C1 -2.117 -2.439 -2.452
C2 -1.664 -2.523 -1.201
C3 -1.791 -1.444 -0.173
C4 -0.444 -0.947 0.356
C5 0.378 -0.277 -0.741
C6 1.714 0.222 -0.202
C7 1.517 1.212 0.953
C8 0.912 2.536 0.498
N9 1.530 3.126 -0.566
O10 -0.050 3.052 1.034
C11 0.671 0.573 2.053
C12 -0.646 0.016 1.521
H13 -2.627 -1.551 -2.802
H14 -1.997 -3.253 -3.152
H15 -1.156 -3.430 -0.887
H16 -2.347 -0.601 -0.591
H17 -2.373 -1.823 0.674
H18 0.122 -1.816 0.719
H19 0.542 -0.970 -1.568
H20 -0.193 0.567 -1.145
H21 2.308 0.659 -1.006
H22 2.286 -0.628 0.179
H23 2.500 1.465 1.365
H24 2.408 2.791 -0.911
H25 1.244 4.059 -0.803
H26 0.476 1.305 2.835
H27 1.256 -0.238 2.495
H28 -1.181 -0.490 2.328
H29 -1.275 0.846 1.192

COc1ccc([C@@H](CCCl)N=O)cc1

Bonds of each atom but hydrogen, with their lengths:
C1: O2 1.415, H15 1.085, H16 1.091, H17 1.092
O2: C1 1.415, C3 1.357
C3: O2 1.357, C4 1.391, C14 1.397
C4: C3 1.391, C5 1.395, H18 1.080
C5: C4 1.395, C6 1.387, H19 1.082
C6: C5 1.387, C7 1.502, C13 1.400
C7: C6 1.502, C8 1.527, N11 1.501, H20 1.090
C8: C7 1.527, C9 1.513, H21 1.093, H22 1.092
C9: C8 1.513, Cl10 1.789, H23 1.085, H24 1.087
Cl10: C9 1.789
N11: C7 1.501, O12 1.204
O12: N11 1.204
C13: C6 1.400, C14 1.383, H25 1.080
C14: C3 1.397, C13 1.383, H26 1.080

Angles: C1–O2–C3 117°, O2–C3–C4 125°, O2–C3–C14 116°, C4–C3–C14 120°, C3–C4–C5 119°, C4–C5–C6 121°, C5–C6–C7 120°, C5–C6–C13 119°, C7–C6–C13 121°, C6–C7–C8 113°, C6–C7–N11 108°, C8–C7–N11 106°, C7–C8–C9 113°, C8–C9–Cl10 112°, C7–N11–O12 113°, C6–C13–C14 121°, C3–C14–C13 120°

atom x y z
C1 3.420 -2.733 0.190
O2 2.034 -2.870 0.438
C3 1.292 -1.734 0.435
C4 1.800 -0.461 0.196
C5 0.939 0.636 0.223
C6 -0.416 0.484 0.475
C7 -1.326 1.679 0.485
C8 -2.419 1.616 -0.580
C9 -1.866 1.491 -1.983
Cl10 -0.892 2.922 -2.435
N11 -2.043 1.698 1.804
O12 -1.922 2.739 2.397
C13 -0.912 -0.803 0.715
C14 -0.070 -1.900 0.698
H15 3.831 -3.736 0.233
H16 3.897 -2.110 0.948
H17 3.603 -2.306 -0.798
H18 2.849 -0.306 -0.008
H19 1.339 1.624 0.037
H20 -0.756 2.604 0.397
H21 -3.052 0.746 -0.389
H22 -3.047 2.506 -0.507
H23 -2.667 1.423 -2.712
H24 -1.212 0.628 -2.078
H25 -1.961 -0.944 0.932
H26 -0.442 -2.896 0.890